## Conformers of CN(C)[C@](CCOC(=O)[C@H]1OOC[C@@H]1O)(B(O)O)c1ccn[nH]1 (computed, gas phase, atoms numbered as in the SMILES, hydrogens last, ±0.004 eV)

conformer: shape | relative energy (eV)
1: C1-N2-C4-C5 50°; N2-C4-C5-C6 160°; C4-C5-C6-O7 43°; C5-C6-O7-C8 -167°; C6-O7-C8-O9 -15°; hydrogen bond O15-H···N22 1.96 Å; hydrogen bond N23-H···O17 2.03 Å | 0.000
2: C1-N2-C4-C5 -178°; N2-C4-C5-C6 -171°; C4-C5-C6-O7 72°; C5-C6-O7-C8 -169°; C6-O7-C8-O9 -8°; hydrogen bond O17-H···N2 2.17 Å; hydrogen bond O18-H···O11 2.26 Å | 0.009
3: C1-N2-C4-C5 65°; N2-C4-C5-C6 76°; C4-C5-C6-O7 -43°; C5-C6-O7-C8 -65°; C6-O7-C8-O9 -15°; hydrogen bond N23-H···O11 2.22 Å | 0.091
4: C1-N2-C4-C5 -48°; N2-C4-C5-C6 -62°; C4-C5-C6-O7 -170°; C5-C6-O7-C8 -83°; C6-O7-C8-O9 -1° | 0.225
5: C1-N2-C4-C5 69°; N2-C4-C5-C6 -176°; C4-C5-C6-O7 109°; C5-C6-O7-C8 -155°; C6-O7-C8-O9 -12° | 0.374